# Electron affinities of radicals, calculated (isolated molecules, 298.15 K, ±0.5 kcal/mol)

radical: anion; electron affinity (kcal/mol)
- [CH2]S(=O)(=O)C(O)C(=O)OCN: [CH2-]S(=O)(=O)C(O)C(=O)OCN; 69.0
- CS(=O)(=O)[C](O)C(=O)OCN: CS(=O)(=O)[C-](O)C(=O)OCN; 57.4
- COC1=C[N]C(OC)=N1: COc1c[n-]c(OC)n1; 42.4
- CSC1CCC[C]1S(C)(=O)=O: CSC1CCC[C-]1S(C)(=O)=O; 47.8
- [CH2]S(=O)(=O)C1CCCC1SC: [CH2-]S(=O)(=O)C1CCCC1SC; 56.3
- COC([O])CCCO: COC([O-])CCCO; 63.0
- CSc1cc(C([O])=O)[nH]n1: CSc1cc(C(=O)[O-])[nH]n1; 95.4
- CSC1=N[N]C(C(=O)O)=C1: CSc1cc(C(=O)O)[n-]n1; 74.9